Conformers (computed, isolated molecules, atoms numbered as in the SMILES, hydrogens last, ±0.004 eV):

C[Si](C)(C)C[C@@H](C#N)CC(=O)O:

| conformer | shape | relative energy (eV) |
| --- | --- | --- |
| 1 | C1-Si2-C5-C6 37°; Si2-C5-C6-C7 60°; C5-C6-C9-C10 70°; C6-C9-C10-O11 17°; C9-C10-O12-H27 -178° | 0.000 |
| 2 | C1-Si2-C5-C6 155°; Si2-C5-C6-C7 58°; C5-C6-C9-C10 169°; C6-C9-C10-O11 -17°; C9-C10-O12-H27 178° | 0.037 |
| 3 | C1-Si2-C5-C6 -79°; Si2-C5-C6-C7 -72°; C5-C6-C9-C10 63°; C6-C9-C10-O11 15°; C9-C10-O12-H27 -178° | 0.050 |
| 4 | C1-Si2-C5-C6 -63°; Si2-C5-C6-C7 70°; C5-C6-C9-C10 63°; C6-C9-C10-O11 -132°; C9-C10-O12-H27 178° | 0.064 |
| 5 | C1-Si2-C5-C6 -76°; Si2-C5-C6-C7 -69°; C5-C6-C9-C10 166°; C6-C9-C10-O11 -18°; C9-C10-O12-H27 178° | 0.096 |

C[Si](C)(C)C[C@@H](C#N)Cc1ccccc1:

| conformer | shape | relative energy (eV) |
| --- | --- | --- |
| 1 | C1-Si2-C5-C6 39°; Si2-C5-C6-C7 61°; C5-C6-C9-C10 63°; C6-C9-C10-C11 72° | 0.000 |
| 2 | C1-Si2-C5-C6 166°; Si2-C5-C6-C7 64°; C5-C6-C9-C10 65°; C6-C9-C10-C11 75° | 0.003 |
| 3 | C1-Si2-C5-C6 156°; Si2-C5-C6-C7 56°; C5-C6-C9-C10 -58°; C6-C9-C10-C11 98° | 0.010 |
| 4 | C1-Si2-C5-C6 156°; Si2-C5-C6-C7 58°; C5-C6-C9-C10 173°; C6-C9-C10-C11 91° | 0.011 |

C[Si](C)(C)C[C@@H](C#N)OC(F)(F)F:

| conformer | shape | relative energy (eV) |
| --- | --- | --- |
| 1 | C1-Si2-C5-C6 156°; Si2-C5-C6-C7 61°; C5-C6-O9-C10 150°; C6-O9-C10-F11 -62° | 0.000 |
| 2 | C1-Si2-C5-C6 73°; Si2-C5-C6-C7 177°; C5-C6-O9-C10 153°; C6-O9-C10-F11 -64° | 0.012 |
| 3 | C1-Si2-C5-C6 78°; Si2-C5-C6-C7 -59°; C5-C6-O9-C10 149°; C6-O9-C10-F11 178° | 0.047 |
| 4 | C1-Si2-C5-C6 36°; Si2-C5-C6-C7 60°; C5-C6-O9-C10 -49°; C6-O9-C10-F11 -42° | 0.082 |